Electron affinities of radicals (calculated, gas phase, 298.15 K, machine-learned potential, ±2 kJ/mol):

{"radical": "[NH]C(=O)CC1CCC1", "anion": "[NH-]C(=O)CC1CCC1", "electron_affinity_kj_per_mol": 274}
{"radical": "NC(=O)[CH]C1CCC1", "anion": "NC(=O)[CH-]C1CCC1", "electron_affinity_kj_per_mol": 147}
{"radical": "COC1=C[N]C(C=Cc2ccccc2)=C1", "anion": "COc1c[n-]c(C=Cc2ccccc2)c1", "electron_affinity_kj_per_mol": 199}
{"radical": "C=C[CH]S(=O)(=O)NCC1CC1", "anion": "C=C[CH-]S(=O)(=O)NCC1CC1", "electron_affinity_kj_per_mol": 198}
{"radical": "C=CCS(=O)(=O)[N]CC1CC1", "anion": "C=CCS(=O)(=O)[N-]CC1CC1", "electron_affinity_kj_per_mol": 292}
{"radical": "[O]C(O)(CCl)c1ccncc1", "anion": "[O-]C(O)(CCl)c1ccncc1", "electron_affinity_kj_per_mol": 329}